# Conformers, calculated (gas phase, atoms numbered as in the SMILES, hydrogens last, from a machine-learned potential, ±0.4 kJ/mol)

## C=CC(=O)C(=O)CC(C)=O

conformer: shape, energy above the lowest (kJ/mol)
1: C1-C2-C3-O4 -2°; C2-C3-C5-O6 14°; C3-C5-C7-C8 63°; C5-C7-C8-C9 -161°, 0.00
2: C1-C2-C3-O4 -3°; C2-C3-C5-O6 11°; C3-C5-C7-C8 60°; C5-C7-C8-C9 -153°, 0.00
3: C1-C2-C3-O4 2°; C2-C3-C5-O6 -16°; C3-C5-C7-C8 -64°; C5-C7-C8-C9 165°, 0.01
4: C1-C2-C3-O4 172°; C2-C3-C5-O6 -35°; C3-C5-C7-C8 -65°; C5-C7-C8-C9 173°, 2.89
5: C1-C2-C3-O4 2°; C2-C3-C5-O6 -7°; C3-C5-C7-C8 -176°; C5-C7-C8-C9 -76°, 5.89

## C=CC(=O)C(=O)c1ccc(C)cc1

1: C1-C2-C3-O4 6°; C2-C3-C5-O6 -33°; C3-C5-C7-C8 169°, 0.00
2: C1-C2-C3-O4 -179°; C2-C3-C5-O6 56°; C3-C5-C7-C8 -178°, 0.17

## C=CC(=O)C(=O)c1ccc(F)cc1

1: C1-C2-C3-O4 -5°; C2-C3-C5-O6 32°; C3-C5-C7-C8 -169°, 0.00
2: C1-C2-C3-O4 178°; C2-C3-C5-O6 -54°; C3-C5-C7-C8 178°, 0.66
3: C1-C2-C3-O4 1°; C2-C3-C5-O6 0°; C3-C5-C7-C8 -180°, 3.09
4: C1-C2-C3-O4 180°; C2-C3-C5-O6 -1°; C3-C5-C7-C8 -1°, 13.29

## C=CC(=O)C(N)=O

1: C1-C2-C3-O4 0°; C2-C3-C5-N6 -180°; C3-C5-N6-H11 -179°, 0.00
2: C1-C2-C3-O4 180°; C2-C3-C5-N6 179°; C3-C5-N6-H11 179°, 4.38

## C=CCC(=O)C(=O)Br

1: C1-C2-C3-C4 -106°; C2-C3-C4-O5 -101°; C3-C4-C6-O7 21°, 0.00
2: C1-C2-C3-C4 -126°; C2-C3-C4-O5 -6°; C3-C4-C6-O7 2°, 0.09
3: C1-C2-C3-C4 -107°; C2-C3-C4-O5 113°; C3-C4-C6-O7 -10°, 0.80
4: C1-C2-C3-C4 20°; C2-C3-C4-O5 -109°; C3-C4-C6-O7 28°, 2.67

## C=CCC(=O)C(=O)C(=C)C

1: C1-C2-C3-C4 -109°; C2-C3-C4-O5 123°; C3-C4-C6-O7 -38°; C4-C6-C8-C9 -10°, 0.00
2: C1-C2-C3-C4 108°; C2-C3-C4-O5 -126°; C3-C4-C6-O7 38°; C4-C6-C8-C9 8°, 0.05
3: C1-C2-C3-C4 -127°; C2-C3-C4-O5 -5°; C3-C4-C6-O7 38°; C4-C6-C8-C9 9°, 0.56
4: C1-C2-C3-C4 128°; C2-C3-C4-O5 3°; C3-C4-C6-O7 41°; C4-C6-C8-C9 7°, 1.33